# Isomers (calculated, isolated molecules, 298.15 K)

## C10H18O (±0.9 kJ/mol)

isomer,relative enthalpy (kJ/mol)
COC/C=C(/C(C)C)C1CC1,0.0
COC/C=C(\C(C)C)C1CC1,1.7

## C3H9BrN4 (±0.8 kJ/mol)

isomer,relative enthalpy (kJ/mol)
NN[C@H]1C[C@H](Br)NN1,0.0
NN[C@H]1C[C@@H](Br)NN1,9.5

## C10H10FNO2 (±3 kJ/mol)

isomer,relative enthalpy (kJ/mol)
CC(=O)[C@H](F)NC(=O)c1ccccc1,0.0
N/C(O)=C/C(=O)Cc1ccc(F)cc1,3.9
NCC(=O)/C=C(\O)c1ccc(F)cc1,52.9
N#CC[C@H](O)[C@@H](O)c1ccc(F)cc1,73.1
O=C(O)N(c1ccc(F)cc1)C1CC1,75.4
Nc1ccc(CC(=O)C(=O)CF)cc1,87.4
N#C[C@H](O)[C@@H](O)Cc1ccc(F)cc1,90.4
COc1ccc(CC(=O)/N=C/F)cc1,114.0
CC(=O)O[C@H]1N[C@H]1c1ccc(F)cc1,116.3
O=C(O)C[N@]1C[C@H]1c1ccc(F)cc1,117.5
CCC(=O)O/N=C/c1ccc(F)cc1,169.4
O=N[C@H](Cc1ccc(F)cc1)[C@H]1CO1,388.7

## C9H13N5O4S (±1.2 kJ/mol)

isomer,relative enthalpy (kJ/mol)
O=C([C@H]1CS[C@@H](/C=C/NO)C1)N(CO)c1nnon1,0.0
O=C([C@H]1CS[C@@H](/C=C\NO)C1)N(CO)c1nnon1,0.6
O=C([C@H]1CS[C@H](/C=C/NO)C1)N(CO)c1nnon1,2.5
O=C([C@H]1CS[C@H](/C=C\NO)C1)N(CO)c1nnon1,6.2

## C9H8N2O4 (±1 kJ/mol)

isomer,relative enthalpy (kJ/mol)
O=[N+]([O-])c1ccc([C@H]2C[C@@H]2[N+](=O)[O-])cc1,0.0
O=[N+]([O-])c1ccc([C@H]2C[C@H]2[N+](=O)[O-])cc1,5.2

## C9H11NO (±0.9 kJ/mol)

isomer,relative enthalpy (kJ/mol)
OC/N=C/Cc1ccccc1,0.0
OC/N=C\Cc1ccccc1,10.7